# Computed conformers (gas phase, atoms numbered as in the SMILES, hydrogens last, machine-learned potential, ±0.4 kJ/mol)

## NC(=O)C(F)(F)[C@H]1CNN[C@@H]1S(=O)(=O)N(B(O)O)[C@H]1NCN[C@H]1Cl

| conformer | shape | relative energy (kJ/mol) |
| --- | --- | --- |
| 1 | H25-N1-C2-O3 -177°; N1-C2-C4-F5 146°; C2-C4-C7-C8 -179°; N10-C11-S12-O13 -81°; C11-S12-N15-B16 96°; hydrogen bond O17-H···N20 1.74 Å; hydrogen bond O18-H···O13 1.84 Å; hydrogen bond N20-H···O3 2.17 Å | 0.0 |
| 2 | H25-N1-C2-O3 2°; N1-C2-C4-F5 -19°; C2-C4-C7-C8 67°; N10-C11-S12-O13 75°; C11-S12-N15-B16 121°; hydrogen bond O18-H···O14 1.82 Å | 42.2 |
| 3 | H25-N1-C2-O3 -1°; N1-C2-C4-F5 -114°; C2-C4-C7-C8 65°; N10-C11-S12-O13 -153°; C11-S12-N15-B16 96° | 55.0 |
| 4 | H25-N1-C2-O3 -180°; N1-C2-C4-F5 -120°; C2-C4-C7-C8 64°; N10-C11-S12-O13 -157°; C11-S12-N15-B16 -78°; hydrogen bond O17-H···O13 2.09 Å | 90.7 |

## NC(=O)C(F)(F)N1CCCS[C@H]1Cl

| conformer | shape | relative energy (kJ/mol) |
| --- | --- | --- |
| 1 | H14-N1-C2-O3 177°; N1-C2-C4-F5 -3°; C2-C4-N7-C8 176° | 0.0 |
| 2 | H14-N1-C2-O3 -176°; N1-C2-C4-F5 -16°; C2-C4-N7-C8 -171°; C4 on N7 axial; Cl13 on C12 axial | 1.7 |
| 3 | H14-N1-C2-O3 5°; N1-C2-C4-F5 108°; C2-C4-N7-C8 51° | 5.9 |
| 4 | H14-N1-C2-O3 -177°; N1-C2-C4-F5 -11°; C2-C4-N7-C8 179° | 6.1 |
| 5 | H14-N1-C2-O3 3°; N1-C2-C4-F5 -23°; C2-C4-N7-C8 -170° | 11.5 |

## NC(=O)C(F)(F)c1ccc(NCc2cccc(N)c2)s1

| conformer | shape | relative energy (kJ/mol) |
| --- | --- | --- |
| 1 | H21-N1-C2-O3 179°; N1-C2-C4-F5 -4°; C2-C4-C7-C8 -99°; C9-C10-N11-C12 114°; C10-N11-C12-C13 -58°; hydrogen bond N18-H···O3 2.16 Å | 0.0 |
| 2 | H21-N1-C2-O3 -2°; N1-C2-C4-F5 1°; C2-C4-C7-C8 -138°; C9-C10-N11-C12 -15°; C10-N11-C12-C13 -173° | 9.1 |
| 3 | H21-N1-C2-O3 -1°; N1-C2-C4-F5 -112°; C2-C4-C7-C8 -138°; C9-C10-N11-C12 -14°; C10-N11-C12-C13 -173° | 10.1 |
| 4 | H21-N1-C2-O3 3°; N1-C2-C4-F5 124°; C2-C4-C7-C8 -25°; C9-C10-N11-C12 -15°; C10-N11-C12-C13 -171° | 10.2 |
| 5 | H21-N1-C2-O3 -169°; N1-C2-C4-F5 -17°; C2-C4-C7-C8 101°; C9-C10-N11-C12 18°; C10-N11-C12-C13 -77° | 13.4 |

## NC(=O)C(F)(F)c1nnc(CCO)nc1C=O

| conformer | shape | relative energy (kJ/mol) |
| --- | --- | --- |
| 1 | H18-N1-C2-O3 -9°; N1-C2-C4-F5 82°; C2-C4-C7-N8 -125°; N9-C10-C11-C12 -11°; C10-C11-C12-O13 67°; hydrogen bond O13-H···N9 2.17 Å | 0.0 |
| 2 | H18-N1-C2-O3 180°; N1-C2-C4-F5 -125°; C2-C4-C7-N8 -93°; N9-C10-C11-C12 164°; C10-C11-C12-O13 69°; hydrogen bond O13-H···N14 2.19 Å | 6.5 |
| 3 | H18-N1-C2-O3 0°; N1-C2-C4-F5 -2°; C2-C4-C7-N8 -95°; N9-C10-C11-C12 -154°; C10-C11-C12-O13 -72°; hydrogen bond O13-H···N14 2.17 Å | 7.3 |
| 4 | H18-N1-C2-O3 -9°; N1-C2-C4-F5 83°; C2-C4-C7-N8 -122°; N9-C10-C11-C12 -60°; C10-C11-C12-O13 -61° | 7.7 |
| 5 | H18-N1-C2-O3 -166°; N1-C2-C4-F5 -32°; C2-C4-C7-N8 -127°; N9-C10-C11-C12 -101°; C10-C11-C12-O13 -176° | 10.7 |

## NC(=O)C(F)(F)c1noc2c(C=O)cnnc12

| conformer | shape | relative energy (kJ/mol) |
| --- | --- | --- |
| 1 | H18-N1-C2-O3 -5°; N1-C2-C4-F5 100°; C2-C4-C7-N8 -124°; C10-C11-C12-O13 -179° | 0.0 |
| 2 | H18-N1-C2-O3 -5°; N1-C2-C4-F5 -20°; C2-C4-C7-N8 -124°; C10-C11-C12-O13 0° | 3.4 |
| 3 | H18-N1-C2-O3 1°; N1-C2-C4-F5 33°; C2-C4-C7-N8 -101°; C10-C11-C12-O13 -180° | 5.9 |
| 4 | H18-N1-C2-O3 -2°; N1-C2-C4-F5 86°; C2-C4-C7-N8 99°; C10-C11-C12-O13 0° | 8.4 |

## NC(=O)[C@](F)(N[C@]1(Cl)CC[C@]2([N+](=O)[O-])CCC[C@H]2C1)c1nnns1

| conformer | shape | relative energy (kJ/mol) |
| --- | --- | --- |
| 1 | H25-N1-C2-O3 -1°; N1-C2-C4-F5 -16°; C2-C4-N6-C7 -166°; C4-N6-C7-Cl8 71°; C10-C11-N12-O13 -52°; N6 on C7 axial; Cl8 on C7 equatorial; N12 on C11 axial; C15 on C11 equatorial; C17 on C18 equatorial; hydrogen bond N6-H···O3 2.21 Å | 0.0 |
| 2 | H25-N1-C2-O3 162°; N1-C2-C4-F5 -98°; C2-C4-N6-C7 179°; C4-N6-C7-Cl8 -55°; C10-C11-N12-O13 -51°; N6 on C7 axial; Cl8 on C7 equatorial; N12 on C11 axial; C15 on C11 equatorial; C17 on C18 equatorial | 5.9 |
| 3 | H25-N1-C2-O3 -179°; N1-C2-C4-F5 1°; C2-C4-N6-C7 153°; C4-N6-C7-Cl8 -74°; C10-C11-N12-O13 -53°; N6 on C7 axial; Cl8 on C7 equatorial; N12 on C11 axial; C15 on C11 equatorial; C17 on C18 equatorial | 6.9 |
| 4 | H25-N1-C2-O3 -162°; N1-C2-C4-F5 173°; C2-C4-N6-C7 161°; C4-N6-C7-Cl8 -70°; C10-C11-N12-O13 -48°; N6 on C7 axial; Cl8 on C7 equatorial; N12 on C11 axial; C15 on C11 equatorial; C17 on C18 equatorial | 12.0 |
| 5 | H25-N1-C2-O3 9°; N1-C2-C4-F5 -108°; C2-C4-N6-C7 -84°; C4-N6-C7-Cl8 44°; C10-C11-N12-O13 127°; N6 on C7 axial; Cl8 on C7 equatorial; N12 on C11 axial; C15 on C11 equatorial; C17 on C18 equatorial; hydrogen bond N1-H···N21 2.05 Å; hydrogen bond N6-H···O3 2.22 Å | 19.6 |